Reaction enthalpies from bond strengths (calculated, isolated molecules, 298.15 K, bond dissociation enthalpies in kJ/mol, ±3 kJ/mol)

NC(=O)C1CC(Cc2ccccc2)CCC1=O + chlorine, ClCl -> hydrogen chloride, Cl + NC(=O)C1CC(Cc2ccccc2Cl)CCC1=O; broken H-C in NC(=O)C1CC(Cc2ccccc2)CCC1=O 470.7, Cl-Cl in chlorine, ClCl 242.0; formed H-Cl in hydrogen chloride, Cl 431.1, C-Cl in NC(=O)C1CC(Cc2ccccc2Cl)CCC1=O 405.5; ΔH 712.7 - 836.6 = -123.9 kJ/mol